Reaction enthalpies from bond strengths (calculated, isolated molecules, 298.15 K, bond dissociation enthalpies in kJ/mol, machine-learned potential, ±2 kJ/mol)

COc1c[nH]c(C#N)n1 + hydrogen peroxide (OO) -> N#CO + COc1c[nH]c(O)n1
Broken: C-C in COc1c[nH]c(C#N)n1 568.8, O-O in hydrogen peroxide (OO) 209.5
Formed: C-O in N#CO 491.9, C-O in COc1c[nH]c(O)n1 497.6
ΔH = 778.3 - 989.5 = -211.2 kJ/mol

COc1c[nH]c(C(=O)O)n1 + hydrogen chloride (Cl) -> chloromethane (CCl) + O=C(O)c1nc(O)c[nH]1
Broken: C-O in COc1c[nH]c(C(=O)O)n1 258.6, Cl-H in hydrogen chloride (Cl) 431.1
Formed: C-Cl in chloromethane (CCl) 349.7, O-H in O=C(O)c1nc(O)c[nH]1 354.1
ΔH = 689.7 - 703.8 = -14.1 kJ/mol

COc1c[nH]c(C(C)(C)C)n1 + hydrogen fluoride (F) -> CC(C)(C)c1nc(F)c[nH]1 + methanol (CO)
Broken: C-O in COc1c[nH]c(C(C)(C)C)n1 444.3, F-H in hydrogen fluoride (F) 570.3
Formed: C-F in CC(C)(C)c1nc(F)c[nH]1 541.9, O-H in methanol (CO) 438.1
ΔH = 1014.6 - 980.0 = 34.6 kJ/mol

COc1c[nH]c(C(C)C)n1 + ammonia (N) -> CC(C)c1nc(N)c[nH]1 + methanol (CO)
Broken: C-O in COc1c[nH]c(C(C)C)n1 445.0, N-H in ammonia (N) 448.6
Formed: C-N in CC(C)c1nc(N)c[nH]1 452.1, O-H in methanol (CO) 438.1
ΔH = 893.6 - 890.2 = 3.4 kJ/mol

COc1c[nH]c(CO)n1 + methane (C) -> COc1c[nH]c(C(C)O)n1 + hydrogen ([H][H])
Broken: C-H in COc1c[nH]c(CO)n1 347.3, C-H in methane (C) 438.0
Formed: C-C in COc1c[nH]c(C(C)O)n1 316.8, H-H in hydrogen ([H][H]) 435.4
ΔH = 785.3 - 752.2 = 33.1 kJ/mol

COc1c[nH]c(Cc2ccccc2)n1 + chloromethane (CCl) -> dimethyl ether (COC) + Clc1c[nH]c(Cc2ccccc2)n1
Broken: O-C in COc1c[nH]c(Cc2ccccc2)n1 445.0, C-Cl in chloromethane (CCl) 349.7
Formed: O-C in dimethyl ether (COC) 349.5, C-Cl in Clc1c[nH]c(Cc2ccccc2)n1 419.6
ΔH = 794.7 - 769.1 = 25.6 kJ/mol